Calculated isomers (isolated molecules, 298.15 K)

**C9H9BF3N3O6 (±0.3 kcal/mol)**

| isomer | enthalpy above the lowest of these (kcal/mol) |
| --- | --- |
| C[C@@H](OB(O/C=N\O)c1cccc(OC(F)(F)F)n1)[N+](=O)[O-] | 0.0 |
| C[C@@H](OB(O/C=N/O)c1cccc(OC(F)(F)F)n1)[N+](=O)[O-] | 3.4 |

**C7H9ClO2S (±0.5 kcal/mol)**

| isomer | enthalpy above the lowest of these (kcal/mol) |
| --- | --- |
| C[S@@](=O)[C@@H](Cl)Cc1ccco1 | 8.7 |
| ClCOCOCc1cccs1 | 0.0 |

**C16H24N4S (±0.3 kcal/mol)**

| isomer | enthalpy above the lowest of these (kcal/mol) |
| --- | --- |
| c1ccc2c(c1)CCC[C@@H]2NC[C@H]1NC[C@@H]2NCS[C@@H]2N1 | 3.2 |
| c1ccc2c(c1)CCC[C@@H]2NC[C@@H]1NC[C@@H]2NCS[C@H]2N1 | 8.1 |
| c1ccc2c(c1)CCC[C@@H]2NC[C@@H]1NC[C@H]2NCS[C@@H]2N1 | 4.0 |
| c1ccc2c(c1)CCC[C@@H]2NC[C@@H]1NC[C@H]2NCS[C@H]2N1 | 0.0 |

**C8H11ClO2 (±0.2 kcal/mol)**

| isomer | enthalpy above the lowest of these (kcal/mol) |
| --- | --- |
| C=C[C@@H](Cl)OC/C=C/C(C)=O | 0.0 |
| C=C[C@@H](Cl)OC/C=C\C(C)=O | 0.7 |

**C8H14O3 (±0.2 kcal/mol)**

| isomer | enthalpy above the lowest of these (kcal/mol) |
| --- | --- |
| CC(C)(C)CO/C=C/C(=O)O | 0.0 |
| CC(C)(C)CO/C=C\C(=O)O | 4.3 |

**C7H11N (±0.18 kcal/mol)**

| isomer | enthalpy above the lowest of these (kcal/mol) |
| --- | --- |
| CC#CC/C(C)=N/C | 0.0 |
| CC#CC/C(C)=N\C | 0.8 |